## Conformers of CC(=O)C[C@@H]1CC[C@@H]1P(C)C, calculated (gas phase, atoms numbered as in the SMILES, hydrogens last, ±0.4 kJ/mol)

| conformer | shape | relative energy (kJ/mol) |
| --- | --- | --- |
| 1 | C1-C2-C4-C5 -176°; C2-C4-C5-C6 -178°; C7-C8-P9-C10 76° | 0.00 |
| 2 | C1-C2-C4-C5 171°; C2-C4-C5-C6 -67°; C7-C8-P9-C10 175° | 2.38 |
| 3 | C1-C2-C4-C5 -159°; C2-C4-C5-C6 174°; C7-C8-P9-C10 -31° | 3.25 |
| 4 | C1-C2-C4-C5 99°; C2-C4-C5-C6 -68°; C7-C8-P9-C10 176° | 4.92 |
| 5 | C1-C2-C4-C5 179°; C2-C4-C5-C6 -71°; C7-C8-P9-C10 67° | 7.26 |